## Computed bond strengths (gas phase, 298.15 K, from a machine-learned potential, ±0.6 kcal/mol)

### C#CC1CCCC1OC

bond: radicals formed; bond dissociation enthalpy (kcal/mol)
C-C: [C]#C + COC1[CH]CCC1; 123.4
C-O: C#CC1[CH]CCC1 + C[O]; 85.7
C-O: C#CC1CCCC1[O] + [CH3]; 82.9
C-H: [C]#CC1CCCC1OC + [H]; 133.1
C-H: C#C[C]1CCCC1OC + [H]; 87.0
C-H: C#CC1[CH]CCC1OC + [H]; 98.1
C-H: C#CC1C[CH]CC1OC + [H]; 98.2
C-H: C#CC1CC[CH]C1OC + [H]; 98.0
C-H: C#CC1CCC[C]1OC + [H]; 94.9
C-H: C#CC1CCCC1O[CH2] + [H]; 95.9

### NC(=O)CS(=O)(=O)NCC(F)(F)F

C-N: [NH2] + O=[C]CS(=O)(=O)NCC(F)(F)F; 101.2
C-C: N[C]=O + [CH2]S(=O)(=O)NCC(F)(F)F; 88.6
C-S: [CH2]C(N)=O + O=[S](=O)NCC(F)(F)F; 70.9
N-S: NC(=O)C[S](=O)=O + [NH]CC(F)(F)F; 75.6
C-N: [NH]S(=O)(=O)CC(N)=O + [CH2]C(F)(F)F; 90.9
C-C: [CH2]NS(=O)(=O)CC(N)=O + F[C](F)F; 93.5
C-F: NC(=O)CS(=O)(=O)NC[C](F)F + [F]; 127.5
N-H: [NH]C(=O)CS(=O)(=O)NCC(F)(F)F + [H]; 114.2
C-H: NC(=O)[CH]S(=O)(=O)NCC(F)(F)F + [H]; 98.6
N-H: NC(=O)CS(=O)(=O)[N]CC(F)(F)F + [H]; 103.5
C-H: NC(=O)CS(=O)(=O)N[CH]C(F)(F)F + [H]; 96.5

### CC(=O)OCOC(=O)C(N)c1ccccc1

C-C: [CH3] + NC(C(=O)OCO[C]=O)c1ccccc1; 95.3
C-O: C[C]=O + NC(C(=O)OC[O])c1ccccc1; 96.2
C-O: CC([O])=O + [CH2]OC(=O)C(N)c1ccccc1; 89.4
C-O: [CH2]OC(C)=O + NC(C([O])=O)c1ccccc1; 89.8
C-O: CC(=O)OC[O] + NC([C]=O)c1ccccc1; 96.1
C-C: CC(=O)OCO[C]=O + N[CH]c1ccccc1; 73.5
C-N: CC(=O)OCOC(=O)[CH]c1ccccc1 + [NH2]; 69.4
C-C: CC(=O)OCOC(=O)[CH]N + [c]1ccccc1; 81.4
C-H: [CH2]C(=O)OCOC(=O)C(N)c1ccccc1 + [H]; 97.0
C-H: CC(=O)O[CH]OC(=O)C(N)c1ccccc1 + [H]; 100.5
C-H: CC(=O)OCOC(=O)[C](N)c1ccccc1 + [H]; 72.7
N-H: CC(=O)OCOC(=O)C([NH])c1ccccc1 + [H]; 101.8
C-H: CC(=O)OCOC(=O)C(N)c1[c]cccc1 + [H]; 113.0
C-H: CC(=O)OCOC(=O)C(N)c1c[c]ccc1 + [H]; 111.8
C-H: CC(=O)OCOC(=O)C(N)c1cc[c]cc1 + [H]; 112.6

### CCc1cc(C(=O)OC)cc(C(C)(C)C)n1

C-C: [CH3] + [CH2]c1cc(C(=O)OC)cc(C(C)(C)C)n1; 79.3
C-C: [CH2]C + COC(=O)c1c[c]nc(C(C)(C)C)c1; 98.8
C-C: CCc1c[c]cc(C(C)(C)C)n1 + CO[C]=O; 105.8
C-O: CCc1cc([C]=O)cc(C(C)(C)C)n1 + C[O]; 101.2
C-O: CCc1cc(C([O])=O)cc(C(C)(C)C)n1 + [CH3]; 88.1
C-C: CCc1cc(C(=O)OC)c[c]n1 + C[C](C)C; 96.4
C-C: CCc1cc(C(=O)OC)cc([C](C)C)n1 + [CH3]; 76.1
C-H: [CH2]Cc1cc(C(=O)OC)cc(C(C)(C)C)n1 + [H]; 101.8
C-H: C[CH]c1cc(C(=O)OC)cc(C(C)(C)C)n1 + [H]; 87.9
C-H: CCc1[c]c(C(=O)OC)cc(C(C)(C)C)n1 + [H]; 114.1
C-H: [CH2]OC(=O)c1cc(CC)nc(C(C)(C)C)c1 + [H]; 99.3
C-H: CCc1cc(C(=O)OC)[c]c(C(C)(C)C)n1 + [H]; 113.1
C-H: [CH2]C(C)(C)c1cc(C(=O)OC)cc(CC)n1 + [H]; 102.4

### FC(F)(F)CC=CCCc1ccccc1

C-F: [F] + F[C](F)CC=CCCc1ccccc1; 127.8
C-C: F[C](F)F + [CH2]C=CCCc1ccccc1; 87.2
C-C: [CH2]C(F)(F)F + [CH]=CCCc1ccccc1; 104.7
C-C: [CH]=CCC(F)(F)F + [CH2]Cc1ccccc1; 102.8
C-C: [CH2]C=CCC(F)(F)F + [CH2]c1ccccc1; 63.8
C-C: [CH2]CC=CCC(F)(F)F + [c]1ccccc1; 103.5
C-H: FC(F)(F)[CH]C=CCCc1ccccc1 + [H]; 87.7
C-H: FC(F)(F)C[C]=CCCc1ccccc1 + [H]; 109.7
C-H: FC(F)(F)CC=[C]CCc1ccccc1 + [H]; 108.2
C-H: FC(F)(F)CC=C[CH]Cc1ccccc1 + [H]; 86.4
C-H: FC(F)(F)CC=CC[CH]c1ccccc1 + [H]; 89.0
C-H: FC(F)(F)CC=CCCc1[c]cccc1 + [H]; 112.4
C-H: FC(F)(F)CC=CCCc1c[c]ccc1 + [H]; 112.5
C-H: FC(F)(F)CC=CCCc1cc[c]cc1 + [H]; 112.9

### CC(=O)Oc1coc(C(C)=O)n1

C-C: [CH3] + CC(=O)c1nc(O[C]=O)co1; 96.8
C-O: C[C]=O + CC(=O)c1nc([O])co1; 73.4
C-O: CC([O])=O + CC(=O)c1n[c]co1; 106.3
C-C: CC(=O)Oc1co[c]n1 + C[C]=O; 103.6
C-C: CC(=O)Oc1coc([C]=O)n1 + [CH3]; 89.3
C-H: [CH2]C(=O)Oc1coc(C(C)=O)n1 + [H]; 98.2
C-H: CC(=O)Oc1[c]oc(C(C)=O)n1 + [H]; 122.8
C-H: [CH2]C(=O)c1nc(OC(C)=O)co1 + [H]; 95.7